Enthalpies of isomers, calculated (gas phase, 298.15 K):

**C9H17NO2 (±0.01 eV)**

isomer: ΔH relative to the lowest isomer listed (eV)
C1COCN[C@H]2COCC[C@H]2C1: 0.000
C1COCN[C@H]2COCC[C@@H]2C1: 0.095

**C13H25ClNOP (±0.012 eV)**

CC(=O)[C@]1(C(C)(C)CCl)CC[C@@H](NP(C)C)C1: 0.000
CC(=O)[C@]1(C(C)(C)CCl)CC[C@H](NP(C)C)C1: 0.006

**C10H15F2N5O2 (±0.04 eV)**

CNC(=O)c1nc(N(C)C)c([C@](N)(F)OC)nc1F: 0.000
O=C(N[C@@H]1CC[C@@H](NO)CC1)c1ncn(C(F)F)n1: 0.809
CO[C@H]1C[C@H](/C=N\O)[C@H](C(F)F)[C@H]1Cn1cnnn1: 2.852

**C6H10O (±0.007 eV)**

C=C/C=C(\C)CO: 0.000
C=C/C=C(/C)CO: 0.036

**C5H5FN2O3 (±0.02 eV)**

O=C1CC(=O)N(CF)C(=O)N1: 0.000
NC(=O)[C@H]1C(=O)NC(=O)[C@@H]1F: 0.070

**C10H15NO (±0.01 eV)**

C=C(C)/C=C/[C@H]1C[C@H]1NC(C)=O: 0.000
C=C(C)/C=C/[C@H]1C[C@@H]1NC(C)=O: 0.004
C=C(C)/C=C\[C@H]1C[C@@H]1NC(C)=O: 0.133
C=C(C)/C=C\[C@H]1C[C@H]1NC(C)=O: 0.160

**C16H18 (±0.011 eV)**

C(#C[C@H]1CC[C@@H]2CCC[C@@H]21)c1ccccc1: 0.000
C(#C[C@H]1CC[C@H]2CCC[C@H]21)c1ccccc1: 0.014
C(#C[C@H]1CC[C@H]2CCC[C@@H]21)c1ccccc1: 0.380
C(#C[C@H]1CC[C@@H]2CCC[C@H]21)c1ccccc1: 0.381

**C6H11N3 (±0.008 eV)**

CCC/C=C/CN=[N+]=[N-]: 0.000
CCC/C=C\CN=[N+]=[N-]: 0.069